Calculated positions (pm) and forces (nN, ±0.014), one bond to hydrogen stretched or pressed. Atoms in the order of the SMILES, hydrogens last

molecule                   bond    relaxed length (pm)  length (pm)  force on H, away from its neighbour (nN)  energy above the relaxed shape (zJ)
C[Si](C)(C)C(=O)CCO        C3–H14  109.1                120.1        -4.220                                    26
FC(F)(F)/C=C/C=C/c1ccccc1  C5–H15  108.1                95.1         10.725                                    61

**C[Si](C)(C)C(=O)CCO**

atom x y z Fx Fy Fz
C1 164.5 166.7 71.0 -0.006 0.024 0.014
Si2 -4.7 119.6 7.5 0.040 0.183 0.040
C3 -129.7 124.7 145.9 -0.282 3.538 1.341
C4 -55.3 225.9 -136.1 -0.023 -0.010 -0.025
C5 9.3 -61.0 -57.4 -0.032 -0.034 -0.014
O6 25.3 -80.1 -177.5 0.007 0.012 0.013
C7 3.2 -178.2 38.4 0.026 -0.006 0.003
C8 32.7 -311.4 -28.1 -0.005 -0.032 0.013
O9 -64.2 -344.1 -125.7 0.006 0.019 0.000
H10 196.1 102.4 153.2 -0.003 -0.005 0.002
H11 164.2 269.6 107.7 -0.005 -0.037 -0.015
H12 239.2 159.6 -8.1 0.003 -0.001 -0.005
H13 -228.4 93.6 111.5 -0.043 0.139 0.058
H14 -139.7 236.2 189.3 0.334 -3.925 -1.514
H15 -100.7 59.6 228.4 -0.011 0.131 0.088
H16 -153.6 196.9 -173.4 0.016 0.012 0.006
H17 -59.5 331.0 -107.4 0.000 -0.005 0.007
H18 15.7 215.4 -218.1 -0.001 -0.011 0.000
H19 73.0 -159.0 120.7 -0.010 -0.005 -0.012
H20 -96.8 -179.4 82.9 -0.019 0.008 0.010
H21 132.7 -309.0 -72.1 0.015 0.010 -0.009
H22 30.5 -391.3 45.8 -0.002 0.007 0.000
H23 -54.6 -277.7 -194.6 -0.002 -0.011 0.001

**FC(F)(F)/C=C/C=C/c1ccccc1**

atom x y z Fx Fy Fz
F1 -93.6 -213.9 508.6 0.000 0.019 -0.005
C2 -173.1 -197.7 401.6 -0.025 -0.203 -0.151
F3 -293.2 -160.9 449.0 0.012 0.022 0.007
F4 -188.1 -317.8 345.0 0.002 0.016 0.034
C5 -118.2 -95.8 308.3 -1.322 -9.438 -4.105
C6 -87.9 -122.7 180.8 -0.054 -0.206 0.018
C7 -34.4 -24.1 89.5 0.000 -0.002 -0.009
C8 -3.9 -53.6 -38.1 -0.004 0.012 -0.013
C9 50.6 37.8 -138.4 0.016 -0.010 0.036
C10 86.1 -13.3 -263.6 0.005 0.026 -0.001
C11 139.3 69.2 -362.1 -0.008 -0.057 -0.037
C12 157.5 204.5 -337.0 -0.010 -0.028 0.024
C13 122.1 256.8 -212.8 0.013 0.039 -0.011
C14 69.3 174.6 -114.5 -0.001 -0.005 -0.035
H15 -106.2 -9.4 346.2 1.365 9.755 4.244
H16 -103.5 -222.9 142.7 0.013 0.000 -0.043
H17 -19.2 75.8 128.3 0.007 0.037 0.005
H18 -20.0 -155.5 -71.8 -0.002 -0.007 0.005
H19 72.0 -118.7 -283.3 -0.002 -0.005 -0.004
H20 166.2 27.5 -458.1 -0.004 0.014 0.023
H21 198.7 268.9 -413.3 0.009 0.028 -0.015
H22 135.7 362.2 -192.9 -0.005 -0.014 0.007
H23 41.9 217.2 -19.1 -0.007 0.004 0.024